## Geometry (computed, isolated molecules, Å, at the energy minimum)

24
C8H14OSi
C 1.179 -0.905 -0.644
C -1.329 -1.177 0.617
H -0.274 2.826 -1.687
C -1.301 -0.904 -0.689
C 1.155 -1.179 0.664
H -0.961 0.814 -2.745
Si -0.129 0.152 2.747
H -0.784 1.762 -0.379
H -0.112 -2.172 2.058
C -0.103 -1.245 1.473
O 1.250 2.124 -0.587
H 2.088 -1.360 1.186
H 2.134 -0.867 -1.157
H -2.282 -1.348 1.104
H -2.234 -0.858 -1.238
H -0.027 -1.372 -2.309
H 1.471 1.345 -0.070
C -0.058 0.738 -2.133
H 0.798 0.831 -2.806
C -0.030 1.906 -1.160
H -0.097 1.448 2.042
H -1.357 0.057 3.563
C -0.047 -0.657 -1.477
H 1.051 0.042 3.628

Structure: OCC[C@H]1C=C[C@@H]([SiH3])C=C1

22
C6H10F3NO2
H -1.489 -0.275 0.028
C 1.132 -1.545 1.915
F -2.955 1.579 -0.512
F -1.029 2.197 -1.222
C -2.136 1.534 -1.567
H 0.847 0.886 2.851
C 0.258 -0.497 -1.176
H 2.198 -0.406 -0.386
C -1.222 -0.560 -0.985
N 0.697 -0.362 1.183
H 2.307 0.870 1.840
H -1.596 -1.559 -1.199
O -1.886 0.277 -1.964
H 0.762 -1.492 2.938
O 0.695 -0.601 -2.465
C 1.207 0.844 1.824
H -0.010 -0.297 -3.044
C 1.129 -0.418 -0.171
H 0.727 -2.437 1.442
H 0.847 1.720 1.290
H 2.228 -1.634 1.946
F -2.712 2.175 -2.568

Structure: CN(C)/C=C(/O)COC(F)(F)F